**Electron affinities of radicals (calculated, isolated molecules, 298.15 K, machine-learned potential, ±2 kJ/mol)**

| radical | anion | electron affinity (kJ/mol) |
| --- | --- | --- |
| N[C]1CC(C(F)(F)F)CCC1=O | N[C-]1CC(C(F)(F)F)CCC1=O | 131 |
| N[C]1CC(Br)CCC1=O | N[C-]1CC(Br)CCC1=O | 135 |
| NC(=O)C1CCC(=O)[C](O)C1 | NC(=O)C1CCC(=O)[C-](O)C1 | 144 |
| [NH]C1CC(Br)CCC1=O | [NH-]C1CC(Br)CCC1=O | 168 |
| NC(=O)[C]1CCC(=O)CC1 | NC(=O)[C-]1CCC(=O)CC1 | 171 |
| [NH]C1CC(C(F)(F)F)CCC1=O | [NH-]C1CC(C(F)(F)F)CCC1=O | 173 |
| NC(=O)[C]1CCC(=O)C(c2ccccc2)C1 | NC(=O)[C-]1CCC(=O)C(c2ccccc2)C1 | 181 |
| NC(=O)C1C[CH]C(=O)CC1 | NC(=O)C1C[CH-]C(=O)CC1 | 184 |
| NC(=O)[C]1CCC(=O)C(O)C1 | NC(=O)[C-]1CCC(=O)C(O)C1 | 184 |
| NC(=O)[C]1CCC(=O)C(C=O)C1 | NC(=O)[C-]1CCC(=O)C(C=O)C1 | 192 |
| NC(=O)C1C[CH]C(=O)C(c2ccccc2)C1 | NC(=O)C1C[CH-]C(=O)C(c2ccccc2)C1 | 192 |
| NC1CC(C(F)(F)F)C[CH]C1=O | NC1CC(C(F)(F)F)C[CH-]C1=O | 210 |
| NC(=O)C1CCC(=O)[C](c2ccccc2)C1 | NC(=O)C1CCC(=O)[C-](c2ccccc2)C1 | 211 |
| NC1CC(Br)C[CH]C1=O | NC1CC(Br)C[CH-]C1=O | 213 |
| NC(=O)C1C[CH]C(=O)C(C=O)C1 | NC(=O)C1C[CH-]C(=O)C(C=O)C1 | 213 |
| NC(=O)C1CCC[CH]C1=O | NC(=O)C1CCC[CH-]C1=O | 213 |
| NC(=O)[C]1CCC(=O)C([N+](=O)[O-])C1 | NC(=O)[C-]1CCC(=O)C([N+](=O)[O-])C1 | 216 |
| NC(=O)C1C[CH]C(=O)C(O)C1 | NC(=O)C1C[CH-]C(=O)C(O)C1 | 227 |
| NC(=O)C1C[CH]C(=O)C([N+](=O)[O-])C1 | NC(=O)C1C[CH-]C(=O)C([N+](=O)[O-])C1 | 243 |
| NC(=O)[C]1CCCCC1=O | NC(=O)[C-]1CCCCC1=O | 247 |
| NC(=O)C1CCC(=O)C([O])C1 | NC(=O)C1CCC(=O)C([O-])C1 | 258 |
| NC(=O)C1CCC(=O)[C](C=O)C1 | NC(=O)C1CCC(=O)[C-](C=O)C1 | 298 |
| [NH]C(=O)C1CCCCC1=O | [NH-]C(=O)C1CCCCC1=O | 312 |
| [NH]C(=O)C1CCC(=O)CC1 | [NH-]C(=O)C1CCC(=O)CC1 | 315 |
| [NH]C(=O)C1CCC(=O)C(O)C1 | [NH-]C(=O)C1CCC(=O)C(O)C1 | 321 |
| [NH]C(=O)C1CCC(=O)C(c2ccccc2)C1 | [NH-]C(=O)C1CCC(=O)C(c2ccccc2)C1 | 323 |
| [NH]C(=O)C1CCC(=O)C(C=O)C1 | [NH-]C(=O)C1CCC(=O)C(C=O)C1 | 333 |
| [NH]C(=O)C1CCC(=O)C([N+](=O)[O-])C1 | [NH-]C(=O)C1CCC(=O)C([N+](=O)[O-])C1 | 338 |